Enthalpies of isomers (calculated, gas phase, 298.15 K)

**C11H9F5O2 (±0.8 kcal/mol)**

isomer,enthalpy above the lowest of these (kcal/mol)
O=C(CC(F)F)OCc1ccc(C(F)(F)F)cc1,0.0
O=C(Cc1ccc(C(F)(F)F)cc1)[C@@H](O)C(F)F,9.0

**C10H13NO3S (±0.2 kcal/mol)**

isomer,enthalpy above the lowest of these (kcal/mol)
C[S@@](=O)C[C@@H](C(=O)O)c1ccc(N)cc1,0.0
C[S@@](=O)C[C@H](C(=O)O)c1ccc(N)cc1,0.4

**C17H25N3O2SSi (±1 kcal/mol)**

isomer,enthalpy above the lowest of these (kcal/mol)
C[Si](C)(C)NCc1ccc2c(S(=O)(=O)[C@@H]3CCNC3)cccc2n1,0.0
CNc1ccccc1S(=O)(=O)c1cc([Si](C)(C)C)c(C(C)C)nn1,36.2

**C8H16OSi (±0.2 kcal/mol)**

isomer,enthalpy above the lowest of these (kcal/mol)
C=COC/C=C/[Si](C)(C)C,0.0
C=COC/C=C\[Si](C)(C)C,1.8

**C10H13NO2 (±0.2 kcal/mol)**

isomer,enthalpy above the lowest of these (kcal/mol)
CC(=O)CN(C)/C=C\c1ccco1,3.9
CC(=O)CN(C)/C=C/c1ccco1,0.0

**C3H6O3 (±0.3 kcal/mol)**

isomer,enthalpy above the lowest of these (kcal/mol)
O=CCOCO,17.2
CC(=O)COO,61.7
OOC[C@@H]1CO1,90.0
COCC(=O)O,0.0
O=COCCO,1.5
COOCC=O,77.3

**C6H8O4 (±0.2 kcal/mol)**

isomer,enthalpy above the lowest of these (kcal/mol)
O=C[C@@H]1C[C@H](CO)OC1=O,0.6
O=C[C@@H]1C[C@@H](CO)OC1=O,0.0

**C8H13N3O (±0.5 kcal/mol)**

isomer,enthalpy above the lowest of these (kcal/mol)
CC(C)(C)c1c[nH]c(=O)nc1N,0.0
C[C@@H](O)Cc1cncnc1CN,19.5
CC(=O)NC1CCN(C#N)CC1,17.8
CC(=O)N[C@@H]1CCC[C@H](C#N)N1,8.6
N#CCNC(=O)[C@@H](N)C1CCC1,34.5